## Conformers of COc1csc(Cl)n1, calculated (gas phase, atoms numbered as in the SMILES, hydrogens last, machine-learned potential, ±0.1 kcal/mol)

conformer: shape; ΔE (kcal/mol)
1: C1-O2-C3-C4 -179°; 0.00
2: C1-O2-C3-C4 0°; 0.56